Geometry, calculated (gas phase, Å, at the energy minimum):

CC(=O)CCC(=N)OCc1ccc(C#N)cc1, C13H14N2O2

31
CC(=O)CCC(=N)OCc1ccc(C#N)cc1 C13H14N2O2
C -1.16 1.43 -0.05
C -2.03 -2.94 -3.64
H 1.15 0.06 2.93
H 0.23 3.91 2.22
N -0.23 3.26 1.59
O 2.87 0.00 0.19
C 1.69 -1.81 1.18
C -2.67 -0.18 -1.23
H 0.33 -1.90 -2.96
C -1.81 -1.85 -2.73
H 1.97 2.54 2.91
C -2.89 -1.23 -2.11
H -1.98 1.52 0.67
H -1.10 2.37 -0.60
H 0.60 -1.75 1.15
H -3.51 0.29 -0.74
C -1.37 0.26 -0.97
H 0.71 -0.03 -1.39
H 2.89 0.32 3.00
H 2.04 -2.39 0.33
C 0.48 2.23 1.44
H 2.59 2.19 1.29
O 0.06 1.22 0.65
C -0.51 -1.41 -2.47
C 2.24 -0.42 1.14
H 1.96 -2.31 2.11
C 1.83 1.92 2.03
N -2.21 -3.83 -4.36
C 2.01 0.44 2.37
C -0.29 -0.36 -1.60
H -3.89 -1.57 -2.32

Rotational constants (GHz): 0.862, 0.256, 0.210

N#C[C@H]1CCC[C@@H](C2CC2)O1, C9H13NO

24
N#C[C@H]1CCC[C@@H](C2CC2)O1 C9H13NO
H -0.02 -0.35 -2.54
H -0.97 -1.76 -0.00
H 2.11 -1.55 -2.22
H -3.14 1.25 1.91
H -1.90 -0.61 -0.97
C 1.43 -1.43 -1.38
C -0.31 0.26 0.17
C 3.23 -0.45 -0.01
H 1.48 -2.33 -0.77
C -0.89 -0.88 -0.65
C 1.88 -0.25 -0.53
C -2.27 1.48 1.32
H -1.04 1.98 3.11
H -0.37 -2.06 -2.39
C -1.02 1.91 2.03
H -2.48 1.92 0.36
H 1.90 0.66 -1.15
H -0.39 2.64 1.54
H -0.28 1.17 -0.45
C -0.00 -1.19 -1.84
H -1.19 -0.30 2.09
C -1.09 0.55 1.41
O 1.03 -0.04 0.58
N 4.31 -0.64 0.36

Rotational constants (GHz): 1.875, 0.730, 0.553

CCO[C@H]1C[C@H]2CC[C@@]2(OC2CCCCCCC2)CC[C@@H]1B(O)O, C19H35BO4

59
CCO[C@H]1C[C@H]2CC[C@@]2(OC2CCCCCCC2)CC[C@@H]1B(O)O C19H35BO4
H 0.22 3.40 -1.36
H 3.94 2.01 0.64
C -2.38 -4.28 1.00
C -2.21 -1.62 -0.43
H 6.03 2.74 -0.48
H -0.24 -0.88 0.03
H 0.59 2.23 3.55
H -3.08 -1.92 0.14
C 5.07 3.17 -0.78
H 2.69 2.88 -2.66
H 0.01 -3.43 -0.84
H -2.80 -3.03 -1.94
H -1.57 2.88 0.15
C 0.47 2.34 -1.53
H -0.65 -5.37 0.31
C 3.95 2.21 -0.44
O 0.07 1.80 -3.99
C 0.02 1.44 3.06
H 0.14 -2.95 1.02
H -0.19 -1.88 2.35
C -1.50 -4.83 -0.12
C -1.12 -1.25 0.57
O 2.20 2.61 -3.45
H -0.60 0.47 -1.44
H -2.49 -2.78 2.54
C -1.72 -3.34 2.02
H -2.51 -0.69 -0.93
C 1.20 2.25 0.94
H 0.02 0.55 3.69
C -1.40 1.81 2.58
C -0.65 -2.38 1.50
H -0.75 -4.37 -2.07
H 4.08 1.25 -0.95
C -1.86 -2.64 -1.52
H -1.37 -2.11 -2.34
C -1.59 1.80 -0.02
H 5.10 3.35 -1.85
H 0.93 0.19 1.45
C 1.57 2.00 -0.52
O 2.72 2.80 -0.84
H 0.66 3.20 1.01
H -2.77 -5.14 1.55
H -2.24 1.41 3.13
H 1.85 0.94 -0.63
H -1.48 1.77 -2.16
C -0.96 -3.82 -1.15
C -0.82 1.53 -1.32
O -1.64 -0.21 1.40
H 4.93 4.12 -0.27
H -1.23 -3.96 2.78
C 0.41 1.14 1.60
H 2.12 2.38 1.51
H -2.64 1.52 -0.15
B 0.95 2.24 -3.04
H -3.25 -3.81 0.55
C -1.11 1.10 1.24
H -2.09 -5.57 -0.66
H -1.53 2.89 2.44
H 0.47 1.83 -4.86

Rotational constants (GHz): 0.327, 0.139, 0.122

Cc1cc(CCl)n[nH]1, C5H7ClN2

15
Cc1cc(CCl)n[nH]1 C5H7ClN2
N 0.40 1.16 -0.78
C -2.24 -1.18 -0.68
C -1.01 -0.37 -0.45
H -2.79 -0.78 -1.53
N -0.74 0.64 -1.27
H 0.01 -1.24 1.34
C -0.04 -0.50 0.56
H -2.87 -1.21 0.19
H 2.98 0.84 0.35
H 2.06 1.93 1.39
Cl -1.83 -2.89 -1.06
H 0.81 1.95 -1.24
H 2.29 0.24 1.86
C 2.12 0.91 1.01
C 0.86 0.51 0.32

Rotational constants (GHz): 4.461, 0.897, 0.796